**Reaction energies (computed, gas phase, 298.15 K, ±2 kJ/mol)**

reaction: type | ΔH (kJ/mol) | ΔG (kJ/mol)
NC(=O)C=CCOO + hydrogen, [H][H] ⇌ NC(=O)CCCOO: hydrogenation of the C=C bond | -142 | -97
NC(=O)C=CCOO + hydrogen bromide, Br ⇌ NC(=O)CC(Br)COO: addition of hydrogen bromide to the C=C bond | -90 | -37
NC(=O)C=CCOO + chlorine, ClCl ⇌ NC(=O)C=CC(Cl)OO + hydrogen chloride, Cl: chlorination of a saturated carbon | -131 | -129
NC(=O)C=CCOO + hydrogen bromide, Br ⇌ NC(=O)C(Br)CCOO: addition of hydrogen bromide to the C=C bond | -85 | -30
NC(=O)C=CCOO ⇌ NC(=O)C=CC=O + water, O: loss of water from the hydroperoxide | -248 | -294
NC(=O)C=CCOO + hydrogen chloride, Cl ⇌ NC(=O)CC(Cl)COO: addition of hydrogen chloride to the C=C bond | -81 | -29
NC(=O)C=CCOO + hydrogen, [H][H] ⇌ NC(=O)C=CCO + water, O: reduction of the hydroperoxide with hydrogen | -319 | -325
NC(=O)C=CCOO + bromine, BrBr ⇌ NC(=O)C(Br)C(Br)COO: addition of bromine to the C=C bond | -116 | -59
NCC=CCOO + dimethyl sulfide, CSC ⇌ NCC=CCO + dimethyl sulfoxide, CS(C)=O: oxidation of dimethyl sulfide by the hydroperoxide | -178 | -185
NCC=CCOO + hydrogen, [H][H] ⇌ NCC=CCO + water, O: reduction of the hydroperoxide with hydrogen | -306 | -323
NCC=CCOO + methane, C ⇌ C=CCN + CCOO: exchange of groups with methane | 27 | 11
NCC=CCOO + hydrogen bromide, Br ⇌ NCC(Br)CCOO: addition of hydrogen bromide to the C=C bond | -71 | -32
NCC=CCOO + water, O ⇌ NCC(O)CCOO: addition of water to the C=C bond | -45 | -6
NCC=CCOO ⇌ NCC=CC=O + water, O: loss of water from the hydroperoxide | -250 | -302
NCC=CCOO + hydrogen, [H][H] ⇌ NCCCCOO: hydrogenation of the C=C bond | -110 | -82
NCC=CCOO + bromine, BrBr ⇌ NCC(Br)C(Br)COO: addition of bromine to the C=C bond | -111 | -69
O=CC=CCOO + hydrogen, [H][H] ⇌ O=CCCCOO: hydrogenation of the C=C bond | -120 | -84
O=CC=CCOO + hydrogen bromide, Br ⇌ O=CC(Br)CCOO: addition of hydrogen bromide to the C=C bond | -69 | -19
O=CC=CCOO + water, O ⇌ O=CCC(O)COO: addition of water to the C=C bond | -46 | 2
O=CC=CCOO + methane, C ⇌ formaldehyde, C=O + CC=CCOO: exchange of groups with methane | 47 | 41
O=CC=CCOO + methane, C ⇌ acrolein, C=CC=O + CCOO: exchange of groups with methane | 15 | 7
O=CC=CCOO + hydroxylamine, NO ⇌ ON=CC=CCOO + water, O: oxime formation | -60 | -54
O=CC=CCOO + hydrogen cyanide, C#N ⇌ N#CC(O)C=CCOO: addition of hydrogen cyanide to the carbonyl group | -39 | 5
O=CC=CCOO + chlorine, ClCl ⇌ O=CC=CC(Cl)OO + hydrogen chloride, Cl: chlorination of a saturated carbon | -131 | -128